Bond strengths, computed (isolated molecules, 298.15 K, ±2 kJ/mol):

O=C(CCc1ccccc1)NCBr

bond: radicals formed | bond dissociation enthalpy (kJ/mol)
C-H: O=C(CCc1cc[c]cc1)NCBr + hydrogen atom, [H] | 473
C-H: O=C(CCc1c[c]ccc1)NCBr + hydrogen atom, [H] | 472
C-H: O=C(CCc1[c]cccc1)NCBr + hydrogen atom, [H] | 471
N-H: O=C(CCc1ccccc1)[N]CBr + hydrogen atom, [H] | 454
C-C: [CH2]CC(=O)NCBr + phenyl radical, [c]1ccccc1 | 435
C-N: O=[C]CCc1ccccc1 + [NH]CBr | 408
C-N: [NH]C(=O)CCc1ccccc1 + [CH2]Br | 405
C-H: O=C([CH]Cc1ccccc1)NCBr + hydrogen atom, [H] | 403
C-H: O=C(CCc1ccccc1)N[CH]Br + hydrogen atom, [H] | 401
C-C: O=[C]NCBr + [CH2]Cc1ccccc1 | 381
C-H: O=C(C[CH]c1ccccc1)NCBr + hydrogen atom, [H] | 370
C-C: [CH2]C(=O)NCBr + benzyl radical, [CH2]c1ccccc1 | 315
C-Br: [CH2]NC(=O)CCc1ccccc1 + bromine atom, [Br] | 271

CCC(NC(=O)c1ccccc1)C(C)C

C-H: CCC(NC(=O)c1cc[c]cc1)C(C)C + hydrogen atom, [H] | 470
C-H: CCC(NC(=O)c1c[c]ccc1)C(C)C + hydrogen atom, [H] | 470
C-H: CCC(NC(=O)c1[c]cccc1)C(C)C + hydrogen atom, [H] | 460
N-H: CCC([N]C(=O)c1ccccc1)C(C)C + hydrogen atom, [H] | 439
C-H: [CH2]C(C)C(CC)NC(=O)c1ccccc1 + hydrogen atom, [H] | 423
C-H: [CH2]CC(NC(=O)c1ccccc1)C(C)C + hydrogen atom, [H] | 422
C-C: CCC(N[C]=O)C(C)C + phenyl radical, [c]1ccccc1 | 420
C-H: C[CH]C(NC(=O)c1ccccc1)C(C)C + hydrogen atom, [H] | 412
C-H: CCC(NC(=O)c1ccccc1)[C](C)C + hydrogen atom, [H] | 407
C-N: CCC([NH])C(C)C + O=[C]c1ccccc1 | 405
C-N: CC[CH]C(C)C + [NH]C(=O)c1ccccc1 | 397
C-H: CC[C](NC(=O)c1ccccc1)C(C)C + hydrogen atom, [H] | 395
C-C: methyl radical, [CH3] + [CH2]C(NC(=O)c1ccccc1)C(C)C | 374
C-C: C[CH]C(CC)NC(=O)c1ccccc1 + methyl radical, [CH3] | 367
C-C: ethyl radical, [CH2]C + CC(C)[CH]NC(=O)c1ccccc1 | 343
C-C: CC[CH]NC(=O)c1ccccc1 + isopropyl radical, C[CH]C | 338

CC(=O)NCC(=O)N=[N+]=[N-]

N-H: CC(=O)[N]CC(=O)N=[N+]=[N-] + hydrogen atom, [H] | 455
C-H: [CH2]C(=O)NCC(=O)N=[N+]=[N-] + hydrogen atom, [H] | 412
C-N: acetyl radical, C[C]=O + [N-]=[N+]=NC(=O)C[NH] | 405
C-N: CC([NH])=O + [CH2]C(=O)N=[N+]=[N-] | 380
C-C: methyl radical, [CH3] + [N-]=[N+]=NC(=O)CN[C]=O | 374
C-C: [CH2]NC(C)=O + [N-]=[N+]=N[C]=O | 349
C-H: CC(=O)N[CH]C(=O)N=[N+]=[N-] + hydrogen atom, [H] | 342
C-N: CC(=O)NC[C]=O + [N]=[N+]=[N-] | 333

CC(C)C1CCC(Cc2ccccc2)C1

C-H: CC(C)C1CCC(Cc2cc[c]cc2)C1 + hydrogen atom, [H] | 472
C-H: CC(C)C1CCC(Cc2[c]cccc2)C1 + hydrogen atom, [H] | 470
C-H: CC(C)C1CCC(Cc2c[c]ccc2)C1 + hydrogen atom, [H] | 470
C-C: [CH2]C1CCC(C(C)C)C1 + phenyl radical, [c]1ccccc1 | 432
C-H: [CH2]C(C)C1CCC(Cc2ccccc2)C1 + hydrogen atom, [H] | 426
C-H: C[C](C)C1CCC(Cc2ccccc2)C1 + hydrogen atom, [H] | 408
C-H: CC(C)C1[CH]C(Cc2ccccc2)CC1 + hydrogen atom, [H] | 406
C-H: CC(C)C1C[CH]C(Cc2ccccc2)C1 + hydrogen atom, [H] | 405
C-H: CC(C)C1[CH]CC(Cc2ccccc2)C1 + hydrogen atom, [H] | 404
C-H: CC(C)[C]1CCC(Cc2ccccc2)C1 + hydrogen atom, [H] | 399
C-H: CC(C)C1CC[C](Cc2ccccc2)C1 + hydrogen atom, [H] | 398
C-C: methyl radical, [CH3] + C[CH]C1CCC(Cc2ccccc2)C1 | 370
C-H: CC(C)C1CCC([CH]c2ccccc2)C1 + hydrogen atom, [H] | 369
C-C: isopropyl radical, C[CH]C + [CH]1CCC(Cc2ccccc2)C1 | 353
C-C: CC(C)C1C[CH]CC1 + benzyl radical, [CH2]c1ccccc1 | 312

CC(F)c1ccc(N)cc1

C-H: CC(F)c1c[c]c(N)cc1 + hydrogen atom, [H] | 474
C-H: CC(F)c1[c]cc(N)cc1 + hydrogen atom, [H] | 471
C-N: CC(F)c1cc[c]cc1 + amino radical, [NH2] | 437
C-C: C[CH]F + Nc1cc[c]cc1 | 435
C-H: [CH2]C(F)c1ccc(N)cc1 + hydrogen atom, [H] | 432
C-F: C[CH]c1ccc(N)cc1 + fluorine atom, [F] | 426
N-H: CC(F)c1ccc([NH])cc1 + hydrogen atom, [H] | 380
C-H: C[C](F)c1ccc(N)cc1 + hydrogen atom, [H] | 364
C-C: methyl radical, [CH3] + Nc1ccc([CH]F)cc1 | 335

CC(=O)OC1CC(S(C)(=O)=O)CO1

C-H: [CH2]S(=O)(=O)C1COC(OC(C)=O)C1 + hydrogen atom, [H] | 436
C-H: CC(=O)OC1C[C](S(C)(=O)=O)CO1 + hydrogen atom, [H] | 413
C-H: [CH2]C(=O)OC1CC(S(C)(=O)=O)CO1 + hydrogen atom, [H] | 413
C-H: CC(=O)O[C]1CC(S(C)(=O)=O)CO1 + hydrogen atom, [H] | 412
C-H: CC(=O)OC1[CH]C(S(C)(=O)=O)CO1 + hydrogen atom, [H] | 412
C-O: acetyl radical, C[C]=O + CS(=O)(=O)C1COC([O])C1 | 411
C-H: CC(=O)OC1CC(S(C)(=O)=O)[CH]O1 + hydrogen atom, [H] | 398
C-C: methyl radical, [CH3] + CS(=O)(=O)C1COC(O[C]=O)C1 | 393
C-O: CC([O])=O + CS(=O)(=O)C1C[CH]OC1 | 376
C-S: CC(=O)OC1CC([S](=O)=O)CO1 + methyl radical, [CH3] | 303
C-S: CC(=O)OC1C[CH]CO1 + C[S](=O)=O | 293